## Geometry and vibrations of C[Si](C)(C)C[C@@H](C#N)B(O)O, C6H14BNO2Si, computed (gas phase, Å, at the energy minimum)

Vibrational wavenumbers, cm⁻¹: 25, 64, 72, 107, 123, 148, 155, 158, 175, 195, 206, 214, 226, 262, 320, 378, 419, 482, 568, 573, 588, 626, 647, 676, 679, 681, 706, 711, 764, 794, 816, 867, 871, 879, 948, 1030, 1049, 1070, 1135, 1200, 1252, 1289, 1292, 1299, 1322, 1377, 1444, 1459, 1460, 1462, 1463, 1472, 1477, 1481, 2274, 3014, 3025, 3026, 3028, 3033, 3085, 3106, 3106, 3109, 3111, 3113, 3123, 3830, 3851
Zero-point energy: 526 kJ/mol
Entropy at 298.15 K (vibrations below 60 cm^-1 counted as 60): 507.0 J/(mol K)
Rotational constants (GHz): 1.225, 0.717, 0.573

25
C[Si](C)(C)C[C@@H](C#N)B(O)O C6H14BNO2Si
C -0.163 -2.090 -1.895
Si -0.490 -0.556 -0.880
C -1.256 -1.028 0.758
C -1.636 0.582 -1.813
C 1.185 0.273 -0.591
C 1.295 1.279 0.578
C 0.295 2.341 0.518
N -0.525 3.158 0.562
B 1.253 0.598 2.021
O 1.989 -0.532 2.183
O 0.574 1.109 3.079
H 0.331 -1.841 -2.836
H -1.094 -2.604 -2.137
H 0.477 -2.790 -1.357
H -2.184 -1.577 0.590
H -1.504 -0.154 1.362
H -0.592 -1.668 1.341
H -1.832 1.502 -1.262
H -2.592 0.088 -1.996
H -1.214 0.854 -2.782
H 1.917 -0.514 -0.402
H 1.488 0.762 -1.521
H 2.271 1.773 0.525
H 1.948 -0.860 3.085
H 0.061 1.895 2.869